**Conformers of CN[C@H]1[C@H](C)[C@@H](C#CC2CCCCCC2)CN[C@@H]1S, computed (isolated molecules, atoms numbered as in the SMILES, hydrogens last, from a machine-learned potential, ±0.1 kcal/mol)**

| conformer | shape | energy above the lowest (kcal/mol) |
| --- | --- | --- |
| 1 | C1-N2-C3-C4 112°; N17-C18-S19-H47 55°; N2 on C3 equatorial; C5 on C4 equatorial; C7 on C6 equatorial; S19 on C18 equatorial | 0.00 |
| 2 | C1-N2-C3-C4 -57°; N17-C18-S19-H47 42°; N2 on C3 equatorial; C5 on C4 equatorial; C7 on C6 equatorial; S19 on C18 equatorial | 0.17 |
| 3 | C1-N2-C3-C4 107°; N17-C18-S19-H47 -85°; N2 on C3 equatorial; C5 on C4 equatorial; C7 on C6 equatorial; S19 on C18 equatorial | 1.31 |
| 4 | C1-N2-C3-C4 107°; N17-C18-S19-H47 -86°; N2 on C3 equatorial; C5 on C4 equatorial; C7 on C6 equatorial; S19 on C18 equatorial | 1.44 |
| 5 | C1-N2-C3-C4 167°; N17-C18-S19-H47 51° | 5.93 |